**Computed bonds broken and formed (gas phase, 298.15 K, bond dissociation enthalpies in kcal/mol, ±0.6 kcal/mol)**

Cc1nccc(C=O)n1 + hydrogen chloride (Cl) -> Cc1ncc(Cl)c(C=O)n1 + hydrogen ([H][H])
Broken: C-H in Cc1nccc(C=O)n1 116.5, Cl-H in hydrogen chloride (Cl) 103.0
Formed: C-Cl in Cc1ncc(Cl)c(C=O)n1 95.1, H-H in hydrogen ([H][H]) 104.1
ΔH = 219.5 - 199.2 = 20.3 kcal/mol

CS(=O)(=O)CC(=O)OC(=O)CCC(=O)O + hydrogen bromide (Br) -> O=C(O)CCBr + CS(=O)(=O)CC(=O)OC=O
Broken: C-C in CS(=O)(=O)CC(=O)OC(=O)CCC(=O)O 93.9, Br-H in hydrogen bromide (Br) 87.2
Formed: C-Br in O=C(O)CCBr 70.2, C-H in CS(=O)(=O)CC(=O)OC=O 98.3
ΔH = 181.1 - 168.5 = 12.6 kcal/mol